**Calculated isomers (gas phase, 298.15 K)**

C6H13N3O3 (±0.5 kcal/mol)

isomer: relative enthalpy (kcal/mol)
- CC(=O)NCOC(=O)NCCN: 0.0
- CC(=O)NCNC(=O)[C@@H](N)CO: 3.1
- CC(=O)N[C@@H](N)C(=O)NCCO: 4.1
- CN(C)[C@@H]1CN([N+](=O)[O-])CCO1: 117.1
- CN(C)N1CCO[C@@H]([N+](=O)[O-])C1: 128.0

C4H3NO2S (±0.4 kcal/mol)

- O=C(O)c1cnsc1: 0.0
- O=C(O)c1ccns1: 1.5
- O=Cc1cc(S)on1: 52.4

C11H10N2O2 (±0.7 kcal/mol)

- CC(=O)c1ccc2c(C(N)=O)c[nH]c2c1: 0.0
- CC(=O)c1ccc2nc(C(C)=O)[nH]c2c1: 6.9
- CC(=O)Nc1c[nH]c2cc(C=O)ccc12: 10.8
- O=C(O)c1ccc2nc(C3CC3)[nH]c2c1: 12.8
- O=C(O)c1nc2ccc(C3CC3)cc2[nH]1: 16.8
- C=Cc1nc2ccc(C(=O)OC)cc2[nH]1: 17.0
- C=Cc1ccc2nc(OC(C)=O)[nH]c2c1: 18.3
- C=Cc1nc2ccc(OC(C)=O)cc2[nH]1: 18.8
- C=Cc1ccc2nc(C(=O)OC)[nH]c2c1: 21.5
- CCc1ccc2ccc([N+](=O)[O-])nc2c1: 77.6
- O=[N+]([O-])c1ccc2c(C3CC3)c[nH]c2c1: 97.0
- O=[N+]([O-])c1c[nH]c2cc(C3CC3)ccc12: 98.1

C6H15NO3SSi (±0.5 kcal/mol)

- C[S@@](=O)[C@H](N[Si](C)(C)C)C(=O)O: 0.0
- C[S@@](=O)N[C@H](C(=O)O)[Si](C)(C)C: 16.1
- C[Si](C)(C)/C(CS(C)(=O)=O)=N/O: 53.8
- C[Si](C)(C)C/C(=N\O)S(C)(=O)=O: 55.3

C6H8FNO4 (±0.2 kcal/mol)

- O=C(O)CCC(=O)O/N=C\CF: 0.0
- O=C(O)CCC(=O)O/N=C/CF: 0.3

C7H10N2O3 (±0.2 kcal/mol)

- CC(=O)C[C@@H]1C(=O)NC(=O)[C@H]1N: 0.0
- CC(=O)C[C@@H]1C(=O)NC(=O)[C@@H]1N: 0.1

C14H17FN6O2 (±0.3 kcal/mol)

- CC(C)(C)CCC(=O)N(/C=N\O)c1ncc2c(F)ncnc2n1: 0.0
- CC(C)(C)CCC(=O)N(/C=N/O)c1ncc2c(F)ncnc2n1: 2.0

C8H18N2S2 (±0.2 kcal/mol)

- CN[C@@]1(S)CSCN[C@@H]1C(C)C: 0.0
- CN[C@@]1(S)CSCN[C@H]1C(C)C: 1.8